Tautomers (calculated, gas phase, 298.15 K, ±0.6 kcal/mol)

tautomer A,tautomer B,ΔH (A to B) (kcal/mol),ΔG (A to B) (kcal/mol)
COc1nc2ccc(OC(C)=O)cc2[nH]1,COc1nc2cc(OC(C)=O)ccc2[nH]1,0.0,0.0
COc1nc2ccc(OC(C)=O)cc2[nH]1,C=C(O)Oc1ccc2nc(OC)[nH]c2c1,24.1,24.6
COc1nc2ccc(OC(C)=O)cc2[nH]1,C=C(O)Oc1ccc2[nH]c(OC)nc2c1,24.1,24.5
COc1nc2ccc([N+](=O)[O-])cc2[nH]1,COc1nc2cc([N+](=O)[O-])ccc2[nH]1,0.2,0.2
CS(=O)(=O)c1ccc2nc(Br)[nH]c2c1,CS(=O)(=O)c1ccc2[nH]c(Br)nc2c1,0.2,0.2
CS(=O)(=O)c1ccc2nc(CO)[nH]c2c1,CS(=O)(=O)c1ccc2[nH]c(CO)nc2c1,0.2,0.2
CS(=O)(=O)c1ccc2nc(F)[nH]c2c1,CS(=O)(=O)c1ccc2[nH]c(F)nc2c1,0.3,0.3
CS(=O)(=O)c1ccc2nc(N)[nH]c2c1,CS(=O)(=O)c1ccc2[nH]c(N)nc2c1,0.4,0.5
CS(=O)(=O)c1ccc2nc(N)[nH]c2c1,CS(=O)(=O)c1ccc2[nH]c(=N)[nH]c2c1,7.0,6.7
CS(=O)(=O)c1ccc2nc(O)[nH]c2c1,CS(=O)(=O)c1ccc2[nH]c(=O)[nH]c2c1,-10.7,-10.8
CS(=O)(=O)c1ccc2nc(O)[nH]c2c1,CS(=O)(=O)c1ccc2[nH]c(O)nc2c1,0.3,0.3
CS(=O)(=O)c1ccc2nc([N+](=O)[O-])[nH]c2c1,CS(=O)(=O)c1ccc2[nH]c([N+](=O)[O-])nc2c1,0.1,0.1
CS(=O)(=O)c1nc2ccc(Br)cc2[nH]1,CS(=O)(=O)c1nc2cc(Br)ccc2[nH]1,0.1,0.1
CS(=O)(=O)c1nc2ccc(C#N)cc2[nH]1,CS(=O)(=O)c1nc2cc(C#N)ccc2[nH]1,-0.2,-0.2
CS(=O)(=O)c1nc2ccc(C(F)(F)F)cc2[nH]1,CS(=O)(=O)c1nc2cc(C(F)(F)F)ccc2[nH]1,-0.2,-0.1
CS(=O)(=O)c1nc2ccc(C3CC3)cc2[nH]1,CS(=O)(=O)c1nc2cc(C3CC3)ccc2[nH]1,0.1,0.3